Conformers (computed, gas phase, atoms numbered as in the SMILES, hydrogens last, ±0.4 kJ/mol)

C=C[C@@H](Br)C[C@H]1CO1:

| conformer | shape | energy above the lowest (kJ/mol) |
| --- | --- | --- |
| 1 | C1-C2-C3-Br4 114°; C2-C3-C5-C6 175°; C3-C5-C6-C7 -140° | 0.00 |
| 2 | C1-C2-C3-Br4 -120°; C2-C3-C5-C6 174°; C3-C5-C6-C7 -139° | 2.49 |
| 3 | C1-C2-C3-Br4 114°; C2-C3-C5-C6 177°; C3-C5-C6-C7 102° | 2.93 |
| 4 | C1-C2-C3-Br4 113°; C2-C3-C5-C6 61°; C3-C5-C6-C7 -153° | 4.15 |
| 5 | C1-C2-C3-Br4 116°; C2-C3-C5-C6 64°; C3-C5-C6-C7 91° | 4.43 |

C=C[C@@H](Br)CCC:

| conformer | shape | energy above the lowest (kJ/mol) |
| --- | --- | --- |
| 1 | C1-C2-C3-Br4 116°; C2-C3-C5-C6 66°; C3-C5-C6-C7 178° | 0.00 |
| 2 | C1-C2-C3-Br4 115°; C2-C3-C5-C6 175°; C3-C5-C6-C7 -178° | 0.10 |
| 3 | C1-C2-C3-Br4 115°; C2-C3-C5-C6 -179°; C3-C5-C6-C7 -57° | 0.49 |
| 4 | C1-C2-C3-Br4 116°; C2-C3-C5-C6 62°; C3-C5-C6-C7 62° | 1.24 |
| 5 | C1-C2-C3-Br4 119°; C2-C3-C5-C6 -55°; C3-C5-C6-C7 -177° | 3.01 |

C=C[C@@H](Br)CCCl:

| conformer | shape | energy above the lowest (kJ/mol) |
| --- | --- | --- |
| 1 | C1-C2-C3-Br4 115°; C2-C3-C5-C6 177°; C3-C5-C6-Cl7 -62° | 0.00 |
| 2 | C1-C2-C3-Br4 121°; C2-C3-C5-C6 62°; C3-C5-C6-Cl7 63° | 1.01 |
| 3 | C1-C2-C3-Br4 -121°; C2-C3-C5-C6 176°; C3-C5-C6-Cl7 -63° | 2.73 |
| 4 | C1-C2-C3-Br4 115°; C2-C3-C5-C6 177°; C3-C5-C6-Cl7 -177° | 4.37 |
| 5 | C1-C2-C3-Br4 117°; C2-C3-C5-C6 64°; C3-C5-C6-Cl7 178° | 5.73 |

C=C[C@@H](Br)CCl:

| conformer | shape | energy above the lowest (kJ/mol) |
| --- | --- | --- |
| 1 | C1-C2-C3-Br4 116°; C2-C3-C5-Cl6 66° | 0.00 |
| 2 | C1-C2-C3-Br4 -116°; C2-C3-C5-Cl6 71° | 4.36 |
| 3 | C1-C2-C3-Br4 118°; C2-C3-C5-Cl6 174° | 5.70 |
| 4 | C1-C2-C3-Br4 116°; C2-C3-C5-Cl6 -57° | 6.41 |
| 5 | C1-C2-C3-Br4 -117°; C2-C3-C5-Cl6 172° | 9.57 |

C=C[C@@H](Br)COC(C)=O:

| conformer | shape | energy above the lowest (kJ/mol) |
| --- | --- | --- |
| 1 | C1-C2-C3-Br4 116°; C2-C3-C5-O6 56°; C3-C5-O6-C7 76°; C5-O6-C7-C8 -180° | 0.00 |
| 2 | C1-C2-C3-Br4 118°; C2-C3-C5-O6 -177°; C3-C5-O6-C7 -75°; C5-O6-C7-C8 179° | 1.88 |
| 3 | C1-C2-C3-Br4 116°; C2-C3-C5-O6 65°; C3-C5-O6-C7 -175°; C5-O6-C7-C8 -180° | 4.13 |
| 4 | C1-C2-C3-Br4 116°; C2-C3-C5-O6 176°; C3-C5-O6-C7 176°; C5-O6-C7-C8 -179° | 4.87 |
| 5 | C1-C2-C3-Br4 117°; C2-C3-C5-O6 -55°; C3-C5-O6-C7 -179°; C5-O6-C7-C8 179° | 5.67 |

C=C[C@@H](Br)Cc1ccc(OC)cc1:

| conformer | shape | energy above the lowest (kJ/mol) |
| --- | --- | --- |
| 1 | C1-C2-C3-Br4 118°; C2-C3-C5-C6 67°; C3-C5-C6-C7 82°; C8-C9-O10-C11 -180° | 0.00 |
| 2 | C1-C2-C3-Br4 118°; C2-C3-C5-C6 67°; C3-C5-C6-C7 -94°; C8-C9-O10-C11 -180° | 0.18 |
| 3 | C1-C2-C3-Br4 115°; C2-C3-C5-C6 174°; C3-C5-C6-C7 -78°; C8-C9-O10-C11 179° | 1.51 |
| 4 | C1-C2-C3-Br4 116°; C2-C3-C5-C6 175°; C3-C5-C6-C7 103°; C8-C9-O10-C11 -179° | 2.10 |
| 5 | C1-C2-C3-Br4 117°; C2-C3-C5-C6 -52°; C3-C5-C6-C7 88°; C8-C9-O10-C11 180° | 2.39 |